# Bonds broken and formed, calculated (isolated molecules, 298.15 K, bond dissociation enthalpies in kJ/mol, from a machine-learned potential, ±2 kJ/mol)

C=Cc1cnc(CC)cn1 + methane (C) → C=Cc1cnc(CCC)cn1 + hydrogen ([H][H])
Broken: C-H in C=Cc1cnc(CC)cn1 427, C-H in methane (C) 438
Formed: C-C in C=Cc1cnc(CCC)cn1 378, H-H in hydrogen ([H][H]) 435
ΔH = 865 - 813 = 52 kJ/mol